Conformers, computed (gas phase, atoms numbered as in the SMILES, hydrogens last, ±0.4 kJ/mol):

C#C[C@H](O)Cc1coc([C@@H](OCC)C2CCC2)n1

conformer	shape	energy above the lowest (kJ/mol)
1	C2-C3-O4-H21 -74°; C2-C3-C5-C6 57°; C3-C5-C6-C7 -129°; O8-C9-C10-O11 -53°; C9-C10-O11-C12 -69°; hydrogen bond O4-H···N18 2.03 Å	0.00
2	C2-C3-O4-H21 -75°; C2-C3-C5-C6 58°; C3-C5-C6-C7 -128°; O8-C9-C10-O11 -54°; C9-C10-O11-C12 -72°; hydrogen bond O4-H···N18 2.03 Å	2.31
3	C2-C3-O4-H21 -169°; C2-C3-C5-C6 -172°; C3-C5-C6-C7 129°; O8-C9-C10-O11 107°; C9-C10-O11-C12 -64°; hydrogen bond O4-H···N18 2.01 Å	3.33
4	C2-C3-O4-H21 -73°; C2-C3-C5-C6 57°; C3-C5-C6-C7 -130°; O8-C9-C10-O11 137°; C9-C10-O11-C12 -59°; hydrogen bond O4-H···N18 2.02 Å	3.88
5	C2-C3-O4-H21 -72°; C2-C3-C5-C6 57°; C3-C5-C6-C7 -130°; O8-C9-C10-O11 -40°; C9-C10-O11-C12 -81°; hydrogen bond O4-H···N18 2.02 Å	4.50

C#C[C@H](O)Cc1n[nH]c(SCC)c1C(=O)O

conformer	shape	energy above the lowest (kJ/mol)
1	C2-C3-O4-H19 -73°; C2-C3-C5-C6 57°; C3-C5-C6-N7 53°; N8-C9-S10-C11 111°; C9-S10-C11-C12 -60°; hydrogen bond O4-H···N7 2.07 Å	0.00
2	C2-C3-O4-H19 -72°; C2-C3-C5-C6 179°; C3-C5-C6-N7 94°; N8-C9-S10-C11 -118°; C9-S10-C11-C12 58°	0.10
3	C2-C3-O4-H19 174°; C2-C3-C5-C6 -175°; C3-C5-C6-N7 -10°; N8-C9-S10-C11 118°; C9-S10-C11-C12 178°; hydrogen bond O4-H···N7 2.08 Å	1.82
4	C2-C3-O4-H19 -157°; C2-C3-C5-C6 -174°; C3-C5-C6-N7 -77°; N8-C9-S10-C11 -116°; C9-S10-C11-C12 59°; hydrogen bond O4-H···N7 2.16 Å	2.14
5	C2-C3-O4-H19 -78°; C2-C3-C5-C6 56°; C3-C5-C6-N7 62°; N8-C9-S10-C11 -84°; C9-S10-C11-C12 -65°; hydrogen bond O4-H···N7 2.10 Å	3.76

C#C[C@H](O)OC(=O)c1ccncn1

conformer	shape	energy above the lowest (kJ/mol)
1	C2-C3-O4-H16 -53°; C2-C3-O5-C6 69°; C3-O5-C6-O7 2°; O5-C6-C8-C9 -175°; hydrogen bond O4-H···O7 2.12 Å	0.00
2	C2-C3-O4-H16 169°; C2-C3-O5-C6 -173°; C3-O5-C6-O7 -2°; O5-C6-C8-C9 176°; hydrogen bond O4-H···O7 2.17 Å	0.11
3	C2-C3-O4-H16 168°; C2-C3-O5-C6 -172°; C3-O5-C6-O7 -1°; O5-C6-C8-C9 5°; hydrogen bond O4-H···O7 2.20 Å	1.95
4	C2-C3-O4-H16 -49°; C2-C3-O5-C6 -85°; C3-O5-C6-O7 0°; O5-C6-C8-C9 178°	6.13
5	C2-C3-O4-H16 -42°; C2-C3-O5-C6 -84°; C3-O5-C6-O7 1°; O5-C6-C8-C9 3°	11.70

C#C[C@H](O)[P@](C)[C@]1(O[C@H](Br)c2nc[nH]n2)CC[C@H](Cl)[C@H]1F

conformer	shape	energy above the lowest (kJ/mol)
1	C2-C3-O4-H24 -55°; C2-C3-P5-C6 176°; C3-P5-C7-O8 59°; P5-C7-O8-C9 -160°; C7-O8-C9-Br10 -157°; hydrogen bond O4-H···N12 1.90 Å	0.00
2	C2-C3-O4-H24 -51°; C2-C3-P5-C6 163°; C3-P5-C7-O8 30°; P5-C7-O8-C9 161°; C7-O8-C9-Br10 -87°; hydrogen bond O4-H···N12 2.04 Å; hydrogen bond O4-H···O8 2.27 Å	1.76
3	C2-C3-O4-H24 138°; C2-C3-P5-C6 -77°; C3-P5-C7-O8 42°; P5-C7-O8-C9 -168°; C7-O8-C9-Br10 -138°; hydrogen bond O4-H···N15 1.92 Å	6.87
4	C2-C3-O4-H24 -52°; C2-C3-P5-C6 -55°; C3-P5-C7-O8 56°; P5-C7-O8-C9 -156°; C7-O8-C9-Br10 -156°	8.19
5	C2-C3-O4-H24 30°; C2-C3-P5-C6 -66°; C3-P5-C7-O8 173°; P5-C7-O8-C9 54°; C7-O8-C9-Br10 -115°	10.18